Conformers (calculated, gas phase, atoms numbered as in the SMILES, hydrogens last, machine-learned potential, ±0.4 kJ/mol)

**O=C(O)[C@]1(F)C[C@@H]2CCC[C@H]2N1CN(B(O)O)C1(Br)CCCC1**

conformer,shape,ΔE (kJ/mol)
1,O1-C2-O3-H24 177°; O1-C2-C4-F5 -178°; C11-N12-C13-N14 167°; N12-C13-N14-B15 130°; C13-N14-B15-O16 -26°; hydrogen bond O16-H···O1 1.92 Å,0.0
2,O1-C2-O3-H24 -1°; O1-C2-C4-F5 -177°; C11-N12-C13-N14 158°; N12-C13-N14-B15 -61°; C13-N14-B15-O16 37°; hydrogen bond O16-H···N12 1.95 Å,18.7

**O=C(O)[C@]1(F)C[C@H]2CCS[C@H]2S1**

conformer,shape,ΔE (kJ/mol)
1,O1-C2-O3-H13 1°; O1-C2-C4-F5 135°,0.0
2,O1-C2-O3-H13 1°; O1-C2-C4-F5 139°,0.7
3,O1-C2-O3-H13 -175°; O1-C2-C4-F5 161°,3.1
4,O1-C2-O3-H13 -175°; O1-C2-C4-F5 159°,3.6
5,O1-C2-O3-H13 -3°; O1-C2-C4-F5 -19°,5.7

**O=C(O)[C@]1(F)C[C@@H]2CCS[C@H]2S1**

conformer,shape,ΔE (kJ/mol)
1,O1-C2-O3-H13 1°; O1-C2-C4-F5 142°,0.0
2,O1-C2-O3-H13 -175°; O1-C2-C4-F5 160°,3.4